Enthalpies of isomers (calculated, gas phase, 298.15 K)

C4H6F2O2 (±1.5 kJ/mol)

isomer: relative enthalpy (kJ/mol)
- CC(=O)OCC(F)F: 0.0
- O=C[C@@H](O)CC(F)F: 54.8
- O=CC[C@@H](O)C(F)F: 56.3
- CO[C@@H]1O[C@@H]1C(F)F: 186.8
- COC(=O)CC(F)F: 5.3
- OC[C@@H]1O[C@H]1C(F)F: 160.8

C12H13N3O2 (±1.1 kJ/mol)

- N#Cc1ccc([C@@H](N)C(=O)NC[C@@H]2CO2)cc1: 0.0
- N#Cc1ccc([C@@H](N)C(=O)NC[C@H]2CO2)cc1: 5.3

C11H10F3NO2 (±1.1 kJ/mol)

- Nc1ccc([C@@H](O)/C=C\C(=O)C(F)(F)F)cc1: 7.7
- Nc1ccc([C@@H](O)/C=C/C(=O)C(F)(F)F)cc1: 0.0

C10H9F3O2S (±3 kJ/mol)

- C=C[C@@H](O/C=C\c1cccs1)OC(F)(F)F: 0.0
- C=CO[C@@H](/C=C/OC(F)(F)F)c1cccs1: 27.3

C8H10O2S (±0.9 kJ/mol)

- C#C/C=C(/C1CC1)S(C)(=O)=O: 11.8
- C#C/C=C(\C1CC1)S(C)(=O)=O: 0.0

C4H7F3N2O (±1.9 kJ/mol)

- N=C(CC(F)(F)F)OCN: 83.3
- NC(=O)C[C@@H](N)C(F)(F)F: 0.0

C13H14O (±1 kJ/mol)

- C(=C/C1CC1)/C=C/C=C/c1ccco1: 0.8
- C(=C/C=C/C1CC1)/C=C/c1ccco1: 0.0
- C(/C=C\c1ccco1)=C/C=C/C1CC1: 9.2
- C(/C=C\C1CC1)=C/C=C/c1ccco1: 6.0

C10H8BNO3 (±3 kJ/mol)

- N#Cc1ccc(C(=C=O)CB(O)O)cc1: 103.5
- O=COB(O)c1ccc2ccncc2c1: 0.0